Tautomers (calculated, isolated molecules, 298.15 K, ±1.7 kJ/mol):

tautomer A	tautomer B	ΔH (A to B) (kJ/mol)	ΔG (A to B) (kJ/mol)
CC(=CO)CC=C(N)O	CC(C=O)CCC(N)=O	-124	-125
CC(C=O)CC=C(N)O	CC(C=O)CCC(N)=O	-87	-88
CC(=CO)CCC(=N)O	CC(C=O)CCC(N)=O	-88	-84
CC(=CO)CCC(N)=O	CC(C=O)CCC(N)=O	-17	-18